Conformers (computed, isolated molecules, atoms numbered as in the SMILES, hydrogens last, from a machine-learned potential, ±0.1 kcal/mol)

CC(=O)Nc1ccc(NC(=O)[C@H]2Cc3nnsc3[C@@H](CO)C2)cc1:

| conformer | shape | ΔE (kcal/mol) |
| --- | --- | --- |
| 1 | C1-C2-N4-C5 -177°; C2-N4-C5-C6 179°; C7-C8-N9-C10 -4°; C8-N9-C10-O11 3°; N9-C10-C12-C13 99° | 0.00 |
| 2 | C1-C2-N4-C5 179°; C2-N4-C5-C6 -178°; C7-C8-N9-C10 -4°; C8-N9-C10-O11 4°; N9-C10-C12-C13 92° | 0.71 |
| 3 | C1-C2-N4-C5 -178°; C2-N4-C5-C6 -179°; C7-C8-N9-C10 3°; C8-N9-C10-O11 -1°; N9-C10-C12-C13 134° | 0.96 |
| 4 | C1-C2-N4-C5 176°; C2-N4-C5-C6 -175°; C7-C8-N9-C10 174°; C8-N9-C10-O11 4°; N9-C10-C12-C13 92° | 1.40 |

CC(=O)Nc1ccc(NC(=O)N[C@H]2N[C@@H]2O)c(P(C)C)c1:

| conformer | shape | ΔE (kcal/mol) |
| --- | --- | --- |
| 1 | C1-C2-N4-C5 180°; C2-N4-C5-C6 178°; C7-C8-N9-C10 17°; C8-N9-C10-O11 -7°; N9-C10-N12-C13 1° | 0.00 |
| 2 | C1-C2-N4-C5 179°; C2-N4-C5-C6 178°; C7-C8-N9-C10 4°; C8-N9-C10-O11 -3°; N9-C10-N12-C13 170° | 2.77 |
| 3 | C1-C2-N4-C5 179°; C2-N4-C5-C6 178°; C7-C8-N9-C10 1°; C8-N9-C10-O11 1°; N9-C10-N12-C13 171° | 2.77 |
| 4 | C1-C2-N4-C5 177°; C2-N4-C5-C6 -179°; C7-C8-N9-C10 -75°; C8-N9-C10-O11 -167°; N9-C10-N12-C13 175°; hydrogen bond N14-H···O11 2.27 Å | 4.18 |
| 5 | C1-C2-N4-C5 176°; C2-N4-C5-C6 10°; C7-C8-N9-C10 9°; C8-N9-C10-O11 -1°; N9-C10-N12-C13 170° | 5.24 |

CC(=O)Nc1ccc(NC(=O)c2cc[nH]c2S(C)(=O)=O)cc1:

| conformer | shape | ΔE (kcal/mol) |
| --- | --- | --- |
| 1 | C1-C2-N4-C5 176°; C2-N4-C5-C6 9°; C7-C8-N9-C10 4°; C8-N9-C10-O11 2°; N9-C10-C12-C13 -160°; hydrogen bond N9-H···O19 1.95 Å | 0.00 |
| 2 | C1-C2-N4-C5 179°; C2-N4-C5-C6 -174°; C7-C8-N9-C10 -173°; C8-N9-C10-O11 2°; N9-C10-C12-C13 -162°; hydrogen bond N9-H···O19 1.94 Å | 0.12 |
| 3 | C1-C2-N4-C5 177°; C2-N4-C5-C6 4°; C7-C8-N9-C10 178°; C8-N9-C10-O11 0°; N9-C10-C12-C13 -31° | 2.11 |
| 4 | C1-C2-N4-C5 -176°; C2-N4-C5-C6 178°; C7-C8-N9-C10 -173°; C8-N9-C10-O11 0°; N9-C10-C12-C13 32° | 2.91 |
| 5 | C1-C2-N4-C5 177°; C2-N4-C5-C6 10°; C7-C8-N9-C10 19°; C8-N9-C10-O11 -1°; N9-C10-C12-C13 34° | 2.97 |

CC(=O)Nc1ccc(NO)c(OCc2nc(O)no2)c1:

| conformer | shape | ΔE (kcal/mol) |
| --- | --- | --- |
| 1 | C1-C2-N4-C5 177°; C2-N4-C5-C6 -177°; C7-C8-N9-O10 -30°; C8-N9-O10-H28 125°; C8-C11-O12-C13 -172° | 0.00 |
| 2 | C1-C2-N4-C5 -179°; C2-N4-C5-C6 173°; C7-C8-N9-O10 26°; C8-N9-O10-H28 -127°; C8-C11-O12-C13 -86° | 1.52 |
| 3 | C1-C2-N4-C5 177°; C2-N4-C5-C6 7°; C7-C8-N9-O10 25°; C8-N9-O10-H28 -124°; C8-C11-O12-C13 -81° | 2.23 |
| 4 | C1-C2-N4-C5 -178°; C2-N4-C5-C6 1°; C7-C8-N9-O10 26°; C8-N9-O10-H28 -125°; C8-C11-O12-C13 -83° | 2.26 |
| 5 | C1-C2-N4-C5 -178°; C2-N4-C5-C6 -4°; C7-C8-N9-O10 -32°; C8-N9-O10-H28 123°; C8-C11-O12-C13 178° | 2.33 |